**Bond dissociation enthalpy by substituent (computed, gas phase, 298.15 K, ±0.5 kcal/mol)**

substituent: molecule | product | bond dissociation enthalpy (kcal/mol)
formyl: CS(=O)(=O)CNC(=O)NCC=O | CS(=O)(=O)CNC([NH])=O + [CH2]C=O | 86.2
acetyl: CC(=O)CNC(=O)NCS(C)(=O)=O | [CH2]C(C)=O + CS(=O)(=O)CNC([NH])=O | 88.7
dimethylamino: CN(C)CNC(=O)NCS(C)(=O)=O | [CH2]N(C)C + CS(=O)(=O)CNC([NH])=O | 89.8
cyclopropyl: CS(=O)(=O)CNC(=O)NCC1CC1 | CS(=O)(=O)CNC([NH])=O + [CH2]C1CC1 | 90.6
bromo: CS(=O)(=O)CNC(=O)NCBr | CS(=O)(=O)CNC([NH])=O + [CH2]Br | 93.3
methoxy: COCNC(=O)NCS(C)(=O)=O | [CH2]OC + CS(=O)(=O)CNC([NH])=O | 94.2
hydroxy: CS(=O)(=O)CNC(=O)NCO | CS(=O)(=O)CNC([NH])=O + [CH2]O | 95.4
acetoxy: CC(=O)OCNC(=O)NCS(C)(=O)=O | [CH2]OC(C)=O + CS(=O)(=O)CNC([NH])=O | 96.6